## Torsional energies of O[C@@H]1CC=CCC1, computed (gas phase, the rest relaxed at each angle, atoms numbered as in the SMILES, hydrogens last, from a machine-learned potential, ±0.4 kJ/mol)

| H8-O1-C2-C3 angle (degrees) | energy (kJ/mol) |
| --- | --- |
| 0 | 5.1 |
| 30 | 1.5 |
| 60 | 0.3 |
| 90 | 4.7 |
| 120 | 7.9 |
| 150 | 5.7 |
| 180 | 3.8 |
| 210 | 6.4 |
| 240 | 8.5 |
| 270 | 5.8 |
| 300 | 2.9 |
| 330 | 4.0 |